Electron affinities of radicals (computed, gas phase, 298.15 K, ±2 kJ/mol):

radical: anion, electron affinity (kJ/mol)
CC(C)c1ccc2nc([S])[nH]c2c1: CC(C)c1ccc2nc([S-])[nH]c2c1, 269.8
CC(C)c1ccc2c(c1)[N]C(S)=N2: CC(C)c1ccc2nc(S)[n-]c2c1, 297.7
CC#CCC[C](Br)S(C)=O: CC#CCC[C-](Br)S(C)=O, 203.2
[CH2]S(=O)C(Br)CCC#CC: [CH2-]S(=O)C(Br)CCC#CC, 198.6
CN(C)[C]1CC(Cc2ccccc2)OC1=O: CN(C)[C-]1CC(Cc2ccccc2)OC1=O, 115.9